Conformers, computed (isolated molecules, atoms numbered as in the SMILES, hydrogens last, machine-learned potential, ±0.004 eV)

CC#C/C=C\c1cccc(C#CC)c1:

conformer: shape, relative energy (eV)
- 1: C4-C5-C6-C7 -176°, 0.000
- 2: C4-C5-C6-C7 -6°, 0.005
- 3: C4-C5-C6-C7 8°, 0.005

NC[C@H]1SCN[C@H]2CCCCN[C@@H]2[C@H]1C(N)=O:

- 1: H18-N1-C2-C3 -60°; N1-C2-C3-S4 177°; C13-C14-C15-N16 -148°; C14-C15-N16-H38 -172°; hydrogen bond N16-H···N1 2.10 Å, 0.000
- 2: H18-N1-C2-C3 -155°; N1-C2-C3-S4 -170°; C13-C14-C15-N16 33°; C14-C15-N16-H38 26°; hydrogen bond N16-H···N6 1.99 Å, 0.098
- 3: H18-N1-C2-C3 -57°; N1-C2-C3-S4 176°; C13-C14-C15-N16 -142°; C14-C15-N16-H38 -174°; hydrogen bond N16-H···N1 2.17 Å, 0.114
- 4: H18-N1-C2-C3 -54°; N1-C2-C3-S4 179°; C13-C14-C15-N16 67°; C14-C15-N16-H38 175°, 0.118
- 5: H18-N1-C2-C3 -172°; N1-C2-C3-S4 -45°; C13-C14-C15-N16 -73°; C14-C15-N16-H38 32°; hydrogen bond N6-H···N1 2.09 Å; hydrogen bond N16-H···N12 2.05 Å, 0.178

NC[C@H]1SCN[C@H]2CCCCN[C@@H]2[C@@H]1C(N)=O:

- 1: H18-N1-C2-C3 58°; N1-C2-C3-S4 -77°; C13-C14-C15-N16 142°; C14-C15-N16-H38 174°, 0.000
- 2: H18-N1-C2-C3 58°; N1-C2-C3-S4 -78°; C13-C14-C15-N16 142°; C14-C15-N16-H38 8°, 0.092
- 3: H18-N1-C2-C3 72°; N1-C2-C3-S4 -63°; C13-C14-C15-N16 89°; C14-C15-N16-H38 -18°, 0.124
- 4: H18-N1-C2-C3 178°; N1-C2-C3-S4 67°; C13-C14-C15-N16 96°; C14-C15-N16-H38 -21°, 0.136

COC[C@H](C=O)/C=C/C(=O)O:

- 1: C1-O2-C3-C4 -179°; O2-C3-C4-C5 60°; C3-C4-C5-O6 86°; C3-C4-C7-C8 -123°; C7-C8-C9-O10 0°, 0.000
- 2: C1-O2-C3-C4 179°; O2-C3-C4-C5 -168°; C3-C4-C5-O6 3°; C3-C4-C7-C8 -3°; C7-C8-C9-O10 0°, 0.003
- 3: C1-O2-C3-C4 -179°; O2-C3-C4-C5 60°; C3-C4-C5-O6 84°; C3-C4-C7-C8 -122°; C7-C8-C9-O10 -179°, 0.009
- 4: C1-O2-C3-C4 179°; O2-C3-C4-C5 -56°; C3-C4-C5-O6 -86°; C3-C4-C7-C8 -104°; C7-C8-C9-O10 1°, 0.012
- 5: C1-O2-C3-C4 179°; O2-C3-C4-C5 -55°; C3-C4-C5-O6 -90°; C3-C4-C7-C8 -101°; C7-C8-C9-O10 180°, 0.012

COC[C@H](C=O)/C=C\C(=O)O:

- 1: C1-O2-C3-C4 179°; O2-C3-C4-C5 61°; C3-C4-C5-O6 -135°; C3-C4-C7-C8 -85°; C7-C8-C9-O10 8°, 0.000
- 2: C1-O2-C3-C4 -180°; O2-C3-C4-C5 -178°; C3-C4-C5-O6 -2°; C3-C4-C7-C8 -156°; C7-C8-C9-O10 -11°, 0.015
- 3: C1-O2-C3-C4 -171°; O2-C3-C4-C5 72°; C3-C4-C5-O6 23°; C3-C4-C7-C8 -159°; C7-C8-C9-O10 -6°, 0.017
- 4: C1-O2-C3-C4 -84°; O2-C3-C4-C5 -62°; C3-C4-C5-O6 -123°; C3-C4-C7-C8 -81°; C7-C8-C9-O10 4°, 0.040
- 5: C1-O2-C3-C4 72°; O2-C3-C4-C5 174°; C3-C4-C5-O6 2°; C3-C4-C7-C8 -156°; C7-C8-C9-O10 -8°, 0.055

C=C(C)[C@H](C=O)CC(N)=O:

- 1: C1-C2-C4-C5 -105°; C2-C4-C5-O6 -117°; C2-C4-C7-C8 -163°; C4-C7-C8-N9 -98°; C7-C8-N9-H20 170°; hydrogen bond N9-H···O6 2.27 Å, 0.000
- 2: C1-C2-C4-C5 20°; C2-C4-C5-O6 -122°; C2-C4-C7-C8 43°; C4-C7-C8-N9 80°; C7-C8-N9-H20 -173°; hydrogen bond N9-H···O6 2.10 Å, 0.001
- 3: C1-C2-C4-C5 58°; C2-C4-C5-O6 -123°; C2-C4-C7-C8 -66°; C4-C7-C8-N9 154°; C7-C8-N9-H20 174°, 0.043
- 4: C1-C2-C4-C5 94°; C2-C4-C5-O6 -123°; C2-C4-C7-C8 -162°; C4-C7-C8-N9 -103°; C7-C8-N9-H20 171°; hydrogen bond N9-H···O6 2.28 Å, 0.046
- 5: C1-C2-C4-C5 -115°; C2-C4-C5-O6 -135°; C2-C4-C7-C8 54°; C4-C7-C8-N9 75°; C7-C8-N9-H20 -5°; hydrogen bond N9-H···O6 2.06 Å, 0.055